Enthalpies of homolysis, computed (gas phase, 298.15 K, ±0.03 eV)

CNC1CCCCC1OC(=O)c1ncno1:

{"bond": "C-N", "radicals_formed": "[CH3] + [NH]C1CCCCC1OC(=O)c1ncno1", "enthalpy_of_homolysis_ev": 3.585}
{"bond": "C-N", "radicals_formed": "C[NH] + O=C(OC1[CH]CCCC1)c1ncno1", "enthalpy_of_homolysis_ev": 3.678}
{"bond": "C-O", "radicals_formed": "CNC1[CH]CCCC1 + [O]C(=O)c1ncno1", "enthalpy_of_homolysis_ev": 4.178}
{"bond": "C-O", "radicals_formed": "CNC1CCCCC1[O] + O=[C]c1ncno1", "enthalpy_of_homolysis_ev": 4.462}
{"bond": "C-C", "radicals_formed": "CNC1CCCCC1O[C]=O + [c]1ncno1", "enthalpy_of_homolysis_ev": 4.638}
{"bond": "C-H", "radicals_formed": "[CH2]NC1CCCCC1OC(=O)c1ncno1 + [H]", "enthalpy_of_homolysis_ev": 4.049}
{"bond": "N-H", "radicals_formed": "C[N]C1CCCCC1OC(=O)c1ncno1 + [H]", "enthalpy_of_homolysis_ev": 4.128}
{"bond": "C-H", "radicals_formed": "CN[C]1CCCCC1OC(=O)c1ncno1 + [H]", "enthalpy_of_homolysis_ev": 3.914}
{"bond": "C-H", "radicals_formed": "CNC1[CH]CCCC1OC(=O)c1ncno1 + [H]", "enthalpy_of_homolysis_ev": 4.332}
{"bond": "C-H", "radicals_formed": "CNC1C[CH]CCC1OC(=O)c1ncno1 + [H]", "enthalpy_of_homolysis_ev": 4.295}
{"bond": "C-H", "radicals_formed": "CNC1CC[CH]CC1OC(=O)c1ncno1 + [H]", "enthalpy_of_homolysis_ev": 4.318}
{"bond": "C-H", "radicals_formed": "CNC1CCC[CH]C1OC(=O)c1ncno1 + [H]", "enthalpy_of_homolysis_ev": 4.349}
{"bond": "C-H", "radicals_formed": "CNC1CCCC[C]1OC(=O)c1ncno1 + [H]", "enthalpy_of_homolysis_ev": 4.410}
{"bond": "C-H", "radicals_formed": "CNC1CCCCC1OC(=O)c1n[c]no1 + [H]", "enthalpy_of_homolysis_ev": 5.167}

COC(=O)C1CCCC(S(C)(=O)=O)C1:

{"bond": "C-O", "radicals_formed": "[CH3] + CS(=O)(=O)C1CCCC(C([O])=O)C1", "enthalpy_of_homolysis_ev": 3.823}
{"bond": "C-O", "radicals_formed": "C[O] + CS(=O)(=O)C1CCCC([C]=O)C1", "enthalpy_of_homolysis_ev": 4.371}
{"bond": "C-C", "radicals_formed": "CO[C]=O + CS(=O)(=O)C1C[CH]CCC1", "enthalpy_of_homolysis_ev": 4.048}
{"bond": "C-S", "radicals_formed": "COC(=O)C1C[CH]CCC1 + C[S](=O)=O", "enthalpy_of_homolysis_ev": 3.157}
{"bond": "C-S", "radicals_formed": "COC(=O)C1CCCC([S](=O)=O)C1 + [CH3]", "enthalpy_of_homolysis_ev": 3.107}
{"bond": "C-H", "radicals_formed": "[CH2]OC(=O)C1CCCC(S(C)(=O)=O)C1 + [H]", "enthalpy_of_homolysis_ev": 4.352}
{"bond": "C-H", "radicals_formed": "COC(=O)[C]1CCCC(S(C)(=O)=O)C1 + [H]", "enthalpy_of_homolysis_ev": 3.977}
{"bond": "C-H", "radicals_formed": "COC(=O)C1[CH]CCC(S(C)(=O)=O)C1 + [H]", "enthalpy_of_homolysis_ev": 4.326}
{"bond": "C-H", "radicals_formed": "COC(=O)C1C[CH]CC(S(C)(=O)=O)C1 + [H]", "enthalpy_of_homolysis_ev": 4.308}
{"bond": "C-H", "radicals_formed": "COC(=O)C1CC[CH]C(S(C)(=O)=O)C1 + [H]", "enthalpy_of_homolysis_ev": 4.351}
{"bond": "C-H", "radicals_formed": "COC(=O)C1CCC[C](S(C)(=O)=O)C1 + [H]", "enthalpy_of_homolysis_ev": 4.241}
{"bond": "C-H", "radicals_formed": "[CH2]S(=O)(=O)C1CCCC(C(=O)OC)C1 + [H]", "enthalpy_of_homolysis_ev": 4.515}
{"bond": "C-H", "radicals_formed": "COC(=O)C1[CH]C(S(C)(=O)=O)CCC1 + [H]", "enthalpy_of_homolysis_ev": 4.378}